Acidities, computed (isolated molecules, 298.15 K, from a machine-learned potential, ±0.02 eV)

**OCN1CC1c1ccncc1**

ion formed          atom  deprotonation enthalpy (eV)
[O-]CN1CC1c1ccncc1  O     15.731

**CSCCC(C)CO**

ion formed     atom  deprotonation enthalpy (eV)
CSCCC(C)C[O-]  O     16.116

**CC(=O)Nc1cccc(CN)c1C=O**

ion formed                   atom  deprotonation enthalpy (eV)
CC(=O)[N-]c1cccc(CN)c1C=O    N     14.933
[CH2-]C(=O)Nc1cccc(CN)c1C=O  C     15.699
CC(=O)Nc1cccc(C[NH-])c1C=O   N     16.311

**CC(=O)NCN=CCC(N)=O**

ion formed               atom  deprotonation enthalpy (eV)
CC(=O)NCN=CCC([NH-])=O   N     14.936
CC(=O)[N-]CN=CCC(N)=O    N     14.954
CC(=O)NCN=C[CH-]C(N)=O   C     14.998
[CH2-]C(=O)NCN=CCC(N)=O  C     15.605

**CS(=O)CPc1ccc(Cl)cc1**

ion formed                 atom  deprotonation enthalpy (eV)
CS(=O)[CH-]Pc1ccc(Cl)cc1   C     15.294
[CH2-]S(=O)CPc1ccc(Cl)cc1  C     15.916